Isomers of C12H10OS2, computed (gas phase, 298.15 K, from a machine-learned potential, ±0.2 kcal/mol)

isomer,ΔH relative to the lowest isomer listed (kcal/mol)
O=C[C@H](/C=C/c1cccs1)c1cccs1,0.0
O=C[C@H](/C=C\c1cccs1)c1cccs1,1.4